**Conformers, calculated (isolated molecules, atoms numbered as in the SMILES, hydrogens last, ±0.1 kcal/mol)**

**CC(=O)C[C@@H]1C=C(C(=O)O)C1**

| conformer | shape | energy above the lowest (kcal/mol) |
| --- | --- | --- |
| 1 | C1-C2-C4-C5 175°; C2-C4-C5-C6 -69°; C6-C7-C8-O9 178°; C7-C8-O10-H19 180° | 0.00 |
| 2 | C1-C2-C4-C5 -179°; C2-C4-C5-C6 172°; C6-C7-C8-O9 179°; C7-C8-O10-H19 -180° | 0.30 |
| 3 | C1-C2-C4-C5 180°; C2-C4-C5-C6 171°; C6-C7-C8-O9 -1°; C7-C8-O10-H19 -180° | 0.60 |

**CCNS(=O)(=O)c1cccc(C#N)c1**

| conformer | shape | energy above the lowest (kcal/mol) |
| --- | --- | --- |
| 1 | C1-C2-N3-S4 169°; C2-N3-S4-O5 -50°; N3-S4-C7-C8 89° | 0.00 |
| 2 | C1-C2-N3-S4 -170°; C2-N3-S4-O5 -177°; N3-S4-C7-C8 92° | 0.06 |
| 3 | C1-C2-N3-S4 -177°; C2-N3-S4-O5 -27°; N3-S4-C7-C8 77° | 0.75 |
| 4 | C1-C2-N3-S4 85°; C2-N3-S4-O5 -155°; N3-S4-C7-C8 81° | 0.75 |
| 5 | C1-C2-N3-S4 176°; C2-N3-S4-O5 161°; N3-S4-C7-C8 111° | 0.79 |

**C[Si](C)(CNCc1ccncc1)[C@@]1(S(C)(=O)=O)N[C@H]1C(N)=O**

| conformer | shape | energy above the lowest (kcal/mol) |
| --- | --- | --- |
| 1 | C1-Si2-C4-N5 161°; Si2-C4-N5-C6 -173°; C4-N5-C6-C7 -66°; N5-C6-C7-C8 -85°; C1-Si2-C13-S14 -79°; hydrogen bond N5-H···O22 2.16 Å; hydrogen bond N18-H···O17 2.21 Å | 0.00 |
| 2 | C1-Si2-C4-N5 -173°; Si2-C4-N5-C6 160°; C4-N5-C6-C7 77°; N5-C6-C7-C8 -96°; C1-Si2-C13-S14 55°; hydrogen bond N18-H···O16 2.24 Å; hydrogen bond N21-H···N5 2.23 Å | 2.38 |
| 3 | C1-Si2-C4-N5 -75°; Si2-C4-N5-C6 -73°; C4-N5-C6-C7 -66°; N5-C6-C7-C8 145°; C1-Si2-C13-S14 -31° | 3.87 |
| 4 | C1-Si2-C4-N5 34°; Si2-C4-N5-C6 172°; C4-N5-C6-C7 -178°; N5-C6-C7-C8 -171°; C1-Si2-C13-S14 64°; hydrogen bond N18-H···O22 2.25 Å | 5.20 |
| 5 | C1-Si2-C4-N5 -68°; Si2-C4-N5-C6 -101°; C4-N5-C6-C7 178°; N5-C6-C7-C8 139°; C1-Si2-C13-S14 49°; hydrogen bond N18-H···O16 2.20 Å | 5.76 |

**CS[C@H]1C=C[C@@H](O)C=C1**

| conformer | shape | energy above the lowest (kcal/mol) |
| --- | --- | --- |
| 1 | C1-S2-C3-C4 -63°; C5-C6-O7-H17 63° | 0.00 |
| 2 | C1-S2-C3-C4 -63°; C5-C6-O7-H17 -66° | 1.50 |
| 3 | C1-S2-C3-C4 73°; C5-C6-O7-H17 63° | 2.24 |